**Computed proton affinities (gas phase, 298.15 K, ±1.9 kJ/mol)**

**O=C(CC(F)F)OO**

ion formed,atom,proton affinity (kJ/mol)
OOC(=[OH+])CC(F)F,O,767

**Sc1ccccc1**

ion formed,atom,proton affinity (kJ/mol)
[SH2+]c1ccccc1,S,790

**CC(=O)C(=O)CB(O)O**

ion formed,atom,proton affinity (kJ/mol)
CC(=O)C(=[OH+])CB(O)O,O,817
CC(=[OH+])C(=O)CB(O)O,O,811

**O=CN(Br)C(=O)O**

ion formed,atom,proton affinity (kJ/mol)
O=C(O)N(Br)C=[OH+],O,806
O=CN(Br)C(O)=[OH+],O,803

**C#CCC(=O)OCBr**

ion formed,atom,proton affinity (kJ/mol)
C#CCC(=[OH+])OCBr,O,811
C#CCC(=O)[OH+]CBr,O,732

**CSC1CN1**

ion formed,atom,proton affinity (kJ/mol)
CSC1C[NH2+]1,N,913
C[SH+]C1CN1,S,831